**Calculated conformers (isolated molecules, atoms numbered as in the SMILES, hydrogens last, ±0.004 eV)**

**O=C(O)c1nnn(Cc2cnsc2)c1C(=O)c1[nH]ncc1/C=N\O**

conformer,shape,energy above the lowest (eV)
1,O1-C2-O3-H25 178°; O1-C2-C4-N5 -173°; N6-N7-C8-C9 113°; N7-C8-C9-C10 -62°; N7-C14-C15-O16 -43°; hydrogen bond O3-H···N5 2.05 Å; hydrogen bond N18-H···O1 1.82 Å,0.000
2,O1-C2-O3-H25 2°; O1-C2-C4-N5 -161°; N6-N7-C8-C9 118°; N7-C8-C9-C10 -56°; N7-C14-C15-O16 -50°; hydrogen bond N18-H···O1 1.89 Å,0.084
3,O1-C2-O3-H25 0°; O1-C2-C4-N5 179°; N6-N7-C8-C9 125°; N7-C8-C9-C10 -67°; N7-C14-C15-O16 -66°,0.099
4,O1-C2-O3-H25 -1°; O1-C2-C4-N5 178°; N6-N7-C8-C9 115°; N7-C8-C9-C10 -70°; N7-C14-C15-O16 -55°,0.127

**OCc1cc2ccccc2cn1**

conformer,shape,energy above the lowest (eV)
1,H13-O1-C2-C3 -2°; O1-C2-C3-C4 -179°; hydrogen bond O1-H···N12 1.97 Å,0.000
2,H13-O1-C2-C3 70°; O1-C2-C3-C4 11°,0.047
3,H13-O1-C2-C3 -180°; O1-C2-C3-C4 0°,0.047

**COC[C@H]1C[N@]1P(C)C**

conformer,shape,energy above the lowest (eV)
1,C1-O2-C3-C4 177°; O2-C3-C4-C5 -154°; C5-N6-P7-C8 -161°,0.000
2,C1-O2-C3-C4 177°; O2-C3-C4-C5 90°; C5-N6-P7-C8 -163°,0.023
3,C1-O2-C3-C4 84°; O2-C3-C4-C5 -157°; C5-N6-P7-C8 -168°,0.027
4,C1-O2-C3-C4 -70°; O2-C3-C4-C5 98°; C5-N6-P7-C8 98°,0.038

**Cc1ccc([C@H](F)CO)cc1**

conformer,shape,energy above the lowest (eV)
1,C4-C5-C6-F7 -146°; C5-C6-C8-O9 -179°; C6-C8-O9-H20 -57°,0.000
2,C4-C5-C6-F7 37°; C5-C6-C8-O9 -62°; C6-C8-O9-H20 64°,0.043
3,C4-C5-C6-F7 28°; C5-C6-C8-O9 54°; C6-C8-O9-H20 -55°,0.066
4,C4-C5-C6-F7 -157°; C5-C6-C8-O9 -171°; C6-C8-O9-H20 -168°,0.110
5,C4-C5-C6-F7 -149°; C5-C6-C8-O9 -178°; C6-C8-O9-H20 64°,0.120

**CC(=O)O[C@H](N)C(=O)OCCN**

conformer,shape,energy above the lowest (eV)
1,C1-C2-O4-C5 -178°; C2-O4-C5-N6 178°; O4-C5-N6-H17 63°; O4-C5-C7-O8 42°; C5-C7-O9-C10 -179°; hydrogen bond N12-H···O3 2.25 Å,0.000
2,C1-C2-O4-C5 -178°; C2-O4-C5-N6 -74°; O4-C5-N6-H17 -58°; O4-C5-C7-O8 -94°; C5-C7-O9-C10 -179°,0.077
3,C1-C2-O4-C5 -177°; C2-O4-C5-N6 177°; O4-C5-N6-H17 -58°; O4-C5-C7-O8 42°; C5-C7-O9-C10 180°,0.092
4,C1-C2-O4-C5 177°; C2-O4-C5-N6 71°; O4-C5-N6-H17 55°; O4-C5-C7-O8 -42°; C5-C7-O9-C10 178°,0.126
5,C1-C2-O4-C5 -178°; C2-O4-C5-N6 178°; O4-C5-N6-H17 65°; O4-C5-C7-O8 -145°; C5-C7-O9-C10 178°,0.167